Enthalpies of isomers of C13H15NO (calculated, gas phase, 298.15 K, machine-learned potential, ±0.011 eV):

isomer: relative enthalpy (eV)
C=CC[C@H](C=C)O/C=C/c1ccncc1: 0.032
C=CC[C@H](C=C)O/C=C\c1ccncc1: 0.000